Enthalpies of isomers, calculated (isolated molecules, 298.15 K)

C7H16OS2Si (±2 kJ/mol)

{"isomer": "C[Si](C)(C)CSSC[C@H]1CO1", "delta_h_relative_to_the_lowest_isomer_listed_kj_per_mol": 131}
{"isomer": "C[Si](C)(CO)C1CSCSC1", "delta_h_relative_to_the_lowest_isomer_listed_kj_per_mol": 81}
{"isomer": "CSCSC(=O)C[Si](C)(C)C", "delta_h_relative_to_the_lowest_isomer_listed_kj_per_mol": 0}

C4H4N4O (±1.7 kJ/mol)

{"isomer": "O/N=C/c1cnnnc1", "delta_h_relative_to_the_lowest_isomer_listed_kj_per_mol": 288}
{"isomer": "O/N=C\\c1nccnn1", "delta_h_relative_to_the_lowest_isomer_listed_kj_per_mol": 225}
{"isomer": "O/N=C/c1cncnn1", "delta_h_relative_to_the_lowest_isomer_listed_kj_per_mol": 217}
{"isomer": "O/N=C/c1cnncn1", "delta_h_relative_to_the_lowest_isomer_listed_kj_per_mol": 215}
{"isomer": "O/N=C\\c1ncncn1", "delta_h_relative_to_the_lowest_isomer_listed_kj_per_mol": 114}
{"isomer": "NC(=O)c1cnncn1", "delta_h_relative_to_the_lowest_isomer_listed_kj_per_mol": 0}

C16H25N5OS2 (±4 kJ/mol)

{"isomer": "CO[C@H](CCCc1cnsc1)[C@@](C)(c1ccnnn1)[C@H](S)N(C)C", "delta_h_relative_to_the_lowest_isomer_listed_kj_per_mol": 311}
{"isomer": "C[C@H]1C[C@H](OC[C@@H](/C=N/c2ncsn2)/N=C/C2(N(C)C)CC2)CS1", "delta_h_relative_to_the_lowest_isomer_listed_kj_per_mol": 267}
{"isomer": "CS[C@]1(SCN[C@H]2CCCCc3ncccc32)C[C@H](C(N)=O)NN1", "delta_h_relative_to_the_lowest_isomer_listed_kj_per_mol": 52}
{"isomer": "O=C(Nc1csnn1)N[C@]12CCNC[C@@H]1C[C@H]1CCCCS[C@H]1C2", "delta_h_relative_to_the_lowest_isomer_listed_kj_per_mol": 0}

C10H11NO2 (±1 kJ/mol)

{"isomer": "c1ccc(O[N@]2C[C@@H]2[C@H]2CO2)cc1", "delta_h_relative_to_the_lowest_isomer_listed_kj_per_mol": 6}
{"isomer": "c1ccc(O[N@]2C[C@@H]2[C@@H]2CO2)cc1", "delta_h_relative_to_the_lowest_isomer_listed_kj_per_mol": 5}
{"isomer": "c1ccc(O[N@]2C[C@H]2[C@H]2CO2)cc1", "delta_h_relative_to_the_lowest_isomer_listed_kj_per_mol": 1}
{"isomer": "c1ccc(O[N@]2C[C@H]2[C@@H]2CO2)cc1", "delta_h_relative_to_the_lowest_isomer_listed_kj_per_mol": 0}

C4H11BO5S (±0.9 kJ/mol)

{"isomer": "C[S@](=O)C[C@@H](O)[C@@H](O)B(O)O", "delta_h_relative_to_the_lowest_isomer_listed_kj_per_mol": 14}
{"isomer": "C[S@](=O)C[C@H](O)[C@@H](O)B(O)O", "delta_h_relative_to_the_lowest_isomer_listed_kj_per_mol": 9}
{"isomer": "C[S@](=O)C[C@@H](O)[C@H](O)B(O)O", "delta_h_relative_to_the_lowest_isomer_listed_kj_per_mol": 3}
{"isomer": "C[S@](=O)C[C@H](O)[C@H](O)B(O)O", "delta_h_relative_to_the_lowest_isomer_listed_kj_per_mol": 0}

C12H14O3 (±1 kJ/mol)

{"isomer": "COC(=O)[C@H](O)/C=C\\Cc1ccccc1", "delta_h_relative_to_the_lowest_isomer_listed_kj_per_mol": 8}
{"isomer": "COC(=O)[C@H](O)/C=C/Cc1ccccc1", "delta_h_relative_to_the_lowest_isomer_listed_kj_per_mol": 0}